Calculated positions (bohr) and forces (hartree/bohr, ±0.00018), a distorted molecule. Atoms in the order of the SMILES, hydrogens last

## CC(C)(C)/C=C/C=C/C=C/B(O)O

Energy above the relaxed shape: 0.0364 hartree

Positions:
C1 3.722 6.663 -1.012
C2 4.396 3.854 -0.829
C3 6.740 3.559 0.846
C4 4.969 2.835 -3.460
C5 2.234 2.492 0.415
C6 0.883 0.570 -0.540
C7 -1.167 -0.633 0.811
C8 -2.532 -2.574 -0.117
C9 -4.572 -3.761 1.255
C10 -5.974 -5.701 0.377
B11 -8.144 -6.896 1.943
O12 -8.664 -5.972 4.291
O13 -9.596 -8.862 1.086
H14 2.075 6.945 -2.215
H15 5.299 7.727 -1.808
H16 3.298 7.441 0.850
H17 7.445 0.983 1.048
H18 8.324 4.610 0.049
H19 6.385 4.279 2.744
H20 5.493 0.843 -3.393
H21 3.346 3.039 -4.712
H22 6.544 3.879 -4.283
H23 1.749 3.170 2.295
H24 1.308 -0.160 -2.405
H25 -1.611 0.086 2.681
H26 -2.100 -3.303 -1.986
H27 -4.986 -3.015 3.121
H28 -5.525 -6.414 -1.498
H29 -10.039 -6.862 5.065
H30 -9.138 -9.412 -0.573

Forces:
C1 0.0019 0.0011 0.0016
C2 0.0013 -0.0077 0.0001
C3 0.0164 -0.0667 0.0040
C4 -0.0001 -0.0004 -0.0006
C5 -0.0009 -0.0004 -0.0004
C6 0.0005 0.0008 0.0006
C7 0.0000 0.0000 -0.0001
C8 0.0001 0.0000 -0.0002
C9 -0.0003 -0.0001 -0.0001
C10 0.0002 0.0002 0.0001
B11 -0.0002 0.0002 0.0004
O12 0.0003 0.0001 -0.0002
O13 -0.0002 -0.0001 0.0001
H14 0.0001 -0.0007 0.0000
H15 -0.0001 0.0002 0.0000
H16 0.0000 0.0001 -0.0001
H17 -0.0223 0.0837 -0.0061
H18 0.0023 -0.0052 -0.0002
H19 0.0011 -0.0056 0.0012
H20 -0.0001 0.0006 0.0003
H21 0.0000 0.0003 0.0000
H22 0.0000 0.0000 0.0000
H23 0.0001 0.0000 0.0002
H24 0.0000 -0.0001 -0.0004
H25 0.0001 0.0000 0.0001
H26 0.0000 0.0000 0.0001
H27 0.0001 -0.0001 0.0000
H28 0.0001 0.0000 0.0001
H29 -0.0002 -0.0001 0.0000
H30 0.0001 -0.0001 -0.0002

Bond to hydrogen, length, relaxed length, force on H away from its neighbour:
C1–H14 2.059 2.059 -0.0002
C1–H15 2.062 2.062 0.0000
C1–H16 2.062 2.062 -0.0001
C3–H17 2.678 2.061 -0.0868
C3–H18 2.061 2.061 -0.0008
C3–H19 2.061 2.061 -0.0010
C4–H20 2.061 2.061 -0.0006
C4–H21 2.060 2.060 0.0000
C4–H22 2.061 2.061 0.0000
C5–H23 2.057 2.057 0.0002
C6–H24 2.047 2.047 0.0004
C7–H25 2.052 2.052 0.0001
C8–H26 2.052 2.052 -0.0001
C9–H27 2.052 2.052 -0.0001
C10–H28 2.056 2.056 -0.0001
O12–H29 1.812 1.812 0.0002
O13–H30 1.807 1.807 0.0002